Acidities, computed (isolated molecules, 298.15 K, from a machine-learned potential, ±0.5 kcal/mol)

CC(OO)c1ccc(C(F)(F)F)cc1

ion formed,atom,deprotonation enthalpy (kcal/mol)
CC(O[O-])c1ccc(C(F)(F)F)cc1,O,358.8

CC(OO)c1ccc(Cl)cc1

ion formed,atom,deprotonation enthalpy (kcal/mol)
CC(O[O-])c1ccc(Cl)cc1,O,361.3

CC(OO)c1cccs1

ion formed,atom,deprotonation enthalpy (kcal/mol)
CC(O[O-])c1cccs1,O,365.8

COC(=O)CCOO

ion formed,atom,deprotonation enthalpy (kcal/mol)
COC(=O)[CH-]COO,C,356.1
COC(=O)CCO[O-],O,361.6

COCCCOO

ion formed,atom,deprotonation enthalpy (kcal/mol)
COCCCO[O-],O,370.0

CSC(C)OO

ion formed,atom,deprotonation enthalpy (kcal/mol)
CSC(C)O[O-],O,364.1

Cc1ccc(C(C)OO)cc1

ion formed,atom,deprotonation enthalpy (kcal/mol)
Cc1ccc(C(C)O[O-])cc1,O,366.4

O=C(O)CCCOO

ion formed,atom,deprotonation enthalpy (kcal/mol)
O=C([O-])CCCOO,O,331.1
O=C(O)[CH-]CCOO,C,359.4
O=C(O)CCCO[O-],O,364.3